Enthalpies of isomers (calculated, gas phase, 298.15 K)

C8H10N4O2 (±0.6 kcal/mol)

{"isomer": "CC(=O)Nc1ccnc(NC(C)=O)n1", "enthalpy_above_the_lowest_of_these_kcal_per_mol": 0.0}
{"isomer": "CC(C)[C@@H](C#N)OC(=O)c1nc[nH]n1", "enthalpy_above_the_lowest_of_these_kcal_per_mol": 43.5}
{"isomer": "CC(C)(C)NC(=O)c1noc(C#N)n1", "enthalpy_above_the_lowest_of_these_kcal_per_mol": 61.2}

C9H11NS (±0.5 kcal/mol)

{"isomer": "N=C(CS)Cc1ccccc1", "enthalpy_above_the_lowest_of_these_kcal_per_mol": 0.0}
{"isomer": "C=C(/C=C/c1cccs1)CN", "enthalpy_above_the_lowest_of_these_kcal_per_mol": 21.2}
{"isomer": "C=C[C@@H](C#N)S/C=C/C(=C)C", "enthalpy_above_the_lowest_of_these_kcal_per_mol": 39.6}
{"isomer": "CN(C)CC#Cc1cccs1", "enthalpy_above_the_lowest_of_these_kcal_per_mol": 48.2}
{"isomer": "CN(C)C#CCc1cccs1", "enthalpy_above_the_lowest_of_these_kcal_per_mol": 53.3}

C7H12O3S (±0.2 kcal/mol)

{"isomer": "C[C@@H](CS)OC(=O)C[C@H]1CO1", "enthalpy_above_the_lowest_of_these_kcal_per_mol": 0.0}
{"isomer": "C[C@@H](CS)OC(=O)C[C@@H]1CO1", "enthalpy_above_the_lowest_of_these_kcal_per_mol": 0.7}

C12H13N9S (±0.9 kcal/mol)

{"isomer": "C[C@@]1(Nc2nnc3cnncc3n2)N[C@@H]2[C@H](CCS1)N2C#N", "enthalpy_above_the_lowest_of_these_kcal_per_mol": 0.0}
{"isomer": "C#C[C@@](CNc1ccn(C)n1)(Sc1c[nH]nn1)c1ncn[nH]1", "enthalpy_above_the_lowest_of_these_kcal_per_mol": 0.5}